## Calculated effects of one substituent (gas phase, 298.15 K, ±0.6 kcal/mol)

### Bond dissociation enthalpy

{"substituent": "acetamido", "molecule": "CC(=O)Nc1cccc2cc(OC(C)=O)[nH]c12", "product": "CC(=O)Nc1cccc2[c]c(OC(C)=O)[nH]c12 + [H]", "bond_dissociation_enthalpy_kcal_per_mol": 120.6}
{"substituent": "carbamoyl", "molecule": "CC(=O)Oc1cc2cccc(C(N)=O)c2[nH]1", "product": "CC(=O)Oc1[c]c2cccc(C(N)=O)c2[nH]1 + [H]", "bond_dissociation_enthalpy_kcal_per_mol": 120.7}
{"substituent": "formyl", "molecule": "CC(=O)Oc1cc2cccc(C=O)c2[nH]1", "product": "CC(=O)Oc1[c]c2cccc(C=O)c2[nH]1 + [H]", "bond_dissociation_enthalpy_kcal_per_mol": 120.8}
{"substituent": "aminomethyl", "molecule": "CC(=O)Oc1cc2cccc(CN)c2[nH]1", "product": "CC(=O)Oc1[c]c2cccc(CN)c2[nH]1 + [H]", "bond_dissociation_enthalpy_kcal_per_mol": 120.8}
{"substituent": "amino", "molecule": "CC(=O)Oc1cc2cccc(N)c2[nH]1", "product": "CC(=O)Oc1[c]c2cccc(N)c2[nH]1 + [H]", "bond_dissociation_enthalpy_kcal_per_mol": 120.9}
{"substituent": "cyclopropyl", "molecule": "CC(=O)Oc1cc2cccc(C3CC3)c2[nH]1", "product": "CC(=O)Oc1[c]c2cccc(C3CC3)c2[nH]1 + [H]", "bond_dissociation_enthalpy_kcal_per_mol": 121.0}
{"substituent": "ethyl", "molecule": "CCc1cccc2cc(OC(C)=O)[nH]c12", "product": "CCc1cccc2[c]c(OC(C)=O)[nH]c12 + [H]", "bond_dissociation_enthalpy_kcal_per_mol": 121.0}
{"substituent": "nitro", "molecule": "CC(=O)Oc1cc2cccc([N+](=O)[O-])c2[nH]1", "product": "CC(=O)Oc1[c]c2cccc([N+](=O)[O-])c2[nH]1 + [H]", "bond_dissociation_enthalpy_kcal_per_mol": 121.0}
{"substituent": "mercapto", "molecule": "CC(=O)Oc1cc2cccc(S)c2[nH]1", "product": "CC(=O)Oc1[c]c2cccc(S)c2[nH]1 + [H]", "bond_dissociation_enthalpy_kcal_per_mol": 121.1}
{"substituent": "vinyl", "molecule": "C=Cc1cccc2cc(OC(C)=O)[nH]c12", "product": "C=Cc1cccc2[c]c(OC(C)=O)[nH]c12 + [H]", "bond_dissociation_enthalpy_kcal_per_mol": 121.2}
{"substituent": "methylthio", "molecule": "CSc1cccc2cc(OC(C)=O)[nH]c12", "product": "CSc1cccc2[c]c(OC(C)=O)[nH]c12 + [H]", "bond_dissociation_enthalpy_kcal_per_mol": 121.2}
{"substituent": "H", "molecule": "CC(=O)Oc1cc2ccccc2[nH]1", "product": "CC(=O)Oc1[c]c2ccccc2[nH]1 + [H]", "bond_dissociation_enthalpy_kcal_per_mol": 121.2}
{"substituent": "isopropyl", "molecule": "CC(=O)Oc1cc2cccc(C(C)C)c2[nH]1", "product": "CC(=O)Oc1[c]c2cccc(C(C)C)c2[nH]1 + [H]", "bond_dissociation_enthalpy_kcal_per_mol": 121.2}
{"substituent": "tert-butyl", "molecule": "CC(=O)Oc1cc2cccc(C(C)(C)C)c2[nH]1", "product": "CC(=O)Oc1[c]c2cccc(C(C)(C)C)c2[nH]1 + [H]", "bond_dissociation_enthalpy_kcal_per_mol": 121.3}
{"substituent": "methoxy", "molecule": "COc1cccc2cc(OC(C)=O)[nH]c12", "product": "COc1cccc2[c]c(OC(C)=O)[nH]c12 + [H]", "bond_dissociation_enthalpy_kcal_per_mol": 121.3}
{"substituent": "ethynyl", "molecule": "C#Cc1cccc2cc(OC(C)=O)[nH]c12", "product": "C#Cc1cccc2[c]c(OC(C)=O)[nH]c12 + [H]", "bond_dissociation_enthalpy_kcal_per_mol": 121.4}
{"substituent": "bromo", "molecule": "CC(=O)Oc1cc2cccc(Br)c2[nH]1", "product": "CC(=O)Oc1[c]c2cccc(Br)c2[nH]1 + [H]", "bond_dissociation_enthalpy_kcal_per_mol": 121.4}
{"substituent": "cyano", "molecule": "CC(=O)Oc1cc2cccc(C#N)c2[nH]1", "product": "CC(=O)Oc1[c]c2cccc(C#N)c2[nH]1 + [H]", "bond_dissociation_enthalpy_kcal_per_mol": 121.4}
{"substituent": "chloro", "molecule": "CC(=O)Oc1cc2cccc(Cl)c2[nH]1", "product": "CC(=O)Oc1[c]c2cccc(Cl)c2[nH]1 + [H]", "bond_dissociation_enthalpy_kcal_per_mol": 121.4}
{"substituent": "fluoro", "molecule": "CC(=O)Oc1cc2cccc(F)c2[nH]1", "product": "CC(=O)Oc1[c]c2cccc(F)c2[nH]1 + [H]", "bond_dissociation_enthalpy_kcal_per_mol": 121.5}

### Hydrogenation of the C=O bond with [H][H]

{"substituent": "nitro", "molecule": "O=C(CC(O)CO)C[N+](=O)[O-]", "product": "O=[N+]([O-])CC(O)CC(O)CO", "reaction_enthalpy_kcal_per_mol": -18.6}
{"substituent": "4-nitrophenyl", "molecule": "O=C(Cc1ccc([N+](=O)[O-])cc1)CC(O)CO", "product": "O=[N+]([O-])c1ccc(CC(O)CC(O)CO)cc1", "reaction_enthalpy_kcal_per_mol": -14.9}
{"substituent": "acetoxy", "molecule": "CC(=O)OCC(=O)CC(O)CO", "product": "CC(=O)OCC(O)CC(O)CO", "reaction_enthalpy_kcal_per_mol": -14.8}
{"substituent": "isopropenyl", "molecule": "C=C(C)CC(=O)CC(O)CO", "product": "C=C(C)CC(O)CC(O)CO", "reaction_enthalpy_kcal_per_mol": -14.2}
{"substituent": "H", "molecule": "CC(=O)CC(O)CO", "product": "CC(O)CC(O)CO", "reaction_enthalpy_kcal_per_mol": -13.0}
{"substituent": "trimethylsilyl", "molecule": "C[Si](C)(C)CC(=O)CC(O)CO", "product": "C[Si](C)(C)CC(O)CC(O)CO", "reaction_enthalpy_kcal_per_mol": -9.2}

### Proton affinity

{"substituent": "trifluoromethyl", "molecule": "C=CCOC(=O)c1cccc(C(F)(F)F)c1", "product": "C=CC[OH+]C(=O)c1cccc(C(F)(F)F)c1", "proton_affinity_kcal_per_mol": 179.5}
{"substituent": "methylsulfonyl", "molecule": "C=CCOC(=O)c1cccc(S(C)(=O)=O)c1", "product": "C=CC[OH+]C(=O)c1cccc(S(C)(=O)=O)c1", "proton_affinity_kcal_per_mol": 181.0}
{"substituent": "chloro", "molecule": "C=CCOC(=O)c1cccc(Cl)c1", "product": "C=CC[OH+]C(=O)c1cccc(Cl)c1", "proton_affinity_kcal_per_mol": 181.6}
{"substituent": "formyl", "molecule": "C=CCOC(=O)c1cccc(C=O)c1", "product": "C=CC[OH+]C(=O)c1cccc(C=O)c1", "proton_affinity_kcal_per_mol": 181.7}
{"substituent": "bromo", "molecule": "C=CCOC(=O)c1cccc(Br)c1", "product": "C=CC[OH+]C(=O)c1cccc(Br)c1", "proton_affinity_kcal_per_mol": 181.7}
{"substituent": "ethynyl", "molecule": "C#Cc1cccc(C(=O)OCC=C)c1", "product": "C#Cc1cccc(C(=O)[OH+]CC=C)c1", "proton_affinity_kcal_per_mol": 183.6}
{"substituent": "acetyl", "molecule": "C=CCOC(=O)c1cccc(C(C)=O)c1", "product": "C=CC[OH+]C(=O)c1cccc(C(C)=O)c1", "proton_affinity_kcal_per_mol": 184.0}
{"substituent": "methoxycarbonyl", "molecule": "C=CCOC(=O)c1cccc(C(=O)OC)c1", "product": "C=CC[OH+]C(=O)c1cccc(C(=O)OC)c1", "proton_affinity_kcal_per_mol": 184.8}
{"substituent": "carbamoyl", "molecule": "C=CCOC(=O)c1cccc(C(N)=O)c1", "product": "C=CC[OH+]C(=O)c1cccc(C(N)=O)c1", "proton_affinity_kcal_per_mol": 184.8}
{"substituent": "vinyl", "molecule": "C=CCOC(=O)c1cccc(C=C)c1", "product": "C=CC[OH+]C(=O)c1cccc(C=C)c1", "proton_affinity_kcal_per_mol": 185.7}
{"substituent": "methyl", "molecule": "C=CCOC(=O)c1cccc(C)c1", "product": "C=CC[OH+]C(=O)c1cccc(C)c1", "proton_affinity_kcal_per_mol": 186.7}
{"substituent": "phenyl", "molecule": "C=CCOC(=O)c1cccc(-c2ccccc2)c1", "product": "C=CC[OH+]C(=O)c1cccc(-c2ccccc2)c1", "proton_affinity_kcal_per_mol": 186.7}
{"substituent": "methylthio", "molecule": "C=CCOC(=O)c1cccc(SC)c1", "product": "C=CC[OH+]C(=O)c1cccc(SC)c1", "proton_affinity_kcal_per_mol": 186.8}
{"substituent": "ethyl", "molecule": "C=CCOC(=O)c1cccc(CC)c1", "product": "C=CC[OH+]C(=O)c1cccc(CC)c1", "proton_affinity_kcal_per_mol": 187.0}
{"substituent": "cyclopropyl", "molecule": "C=CCOC(=O)c1cccc(C2CC2)c1", "product": "C=CC[OH+]C(=O)c1cccc(C2CC2)c1", "proton_affinity_kcal_per_mol": 187.2}
{"substituent": "isopropyl", "molecule": "C=CCOC(=O)c1cccc(C(C)C)c1", "product": "C=CC[OH+]C(=O)c1cccc(C(C)C)c1", "proton_affinity_kcal_per_mol": 187.3}
{"substituent": "tert-butyl", "molecule": "C=CCOC(=O)c1cccc(C(C)(C)C)c1", "product": "C=CC[OH+]C(=O)c1cccc(C(C)(C)C)c1", "proton_affinity_kcal_per_mol": 187.8}
{"substituent": "acetoxy", "molecule": "C=CCOC(=O)c1cccc(OC(C)=O)c1", "product": "C=CC[OH+]C(=O)c1cccc(OC(C)=O)c1", "proton_affinity_kcal_per_mol": 188.2}
{"substituent": "acetamido", "molecule": "C=CCOC(=O)c1cccc(NC(C)=O)c1", "product": "C=CC[OH+]C(=O)c1cccc(NC(C)=O)c1", "proton_affinity_kcal_per_mol": 190.4}
{"substituent": "dimethylamino", "molecule": "C=CCOC(=O)c1cccc(N(C)C)c1", "product": "C=CC[OH+]C(=O)c1cccc(N(C)C)c1", "proton_affinity_kcal_per_mol": 192.3}